Calculated conformers (isolated molecules, atoms numbered as in the SMILES, hydrogens last, ±0.4 kJ/mol):

**N[C@@H](C(=O)NC[SiH3])c1ccc(Cl)cc1**

| conformer | shape | energy above the lowest (kJ/mol) |
| --- | --- | --- |
| 1 | H15-N1-C2-C3 -170°; N1-C2-C3-O4 -159°; C2-C3-N5-C6 171°; C3-N5-C6-Si7 -98°; N1-C2-C8-C9 158° | 0.00 |
| 2 | H15-N1-C2-C3 -170°; N1-C2-C3-O4 -158°; C2-C3-N5-C6 177°; C3-N5-C6-Si7 99°; N1-C2-C8-C9 -23° | 1.46 |
| 3 | H15-N1-C2-C3 158°; N1-C2-C3-O4 -39°; C2-C3-N5-C6 -178°; C3-N5-C6-Si7 87°; N1-C2-C8-C9 144° | 3.69 |
| 4 | H15-N1-C2-C3 38°; N1-C2-C3-O4 -36°; C2-C3-N5-C6 176°; C3-N5-C6-Si7 -96°; N1-C2-C8-C9 143° | 4.10 |
| 5 | H15-N1-C2-C3 -86°; N1-C2-C3-O4 168°; C2-C3-N5-C6 -178°; C3-N5-C6-Si7 -101°; N1-C2-C8-C9 94°; hydrogen bond N5-H···N1 2.12 Å | 6.81 |

**O=C(/C=C/[C@@H](O)CF)CCl**

| conformer | shape | energy above the lowest (kJ/mol) |
| --- | --- | --- |
| 1 | O1-C2-C3-C4 -3°; C3-C4-C5-O6 -6°; C4-C5-O6-H14 173°; C4-C5-C7-F8 179°; O1-C2-C9-Cl10 126° | 0.00 |
| 2 | O1-C2-C3-C4 4°; C3-C4-C5-O6 0°; C4-C5-O6-H14 175°; C4-C5-C7-F8 178°; O1-C2-C9-Cl10 -128° | 0.46 |
| 3 | O1-C2-C3-C4 176°; C3-C4-C5-O6 -2°; C4-C5-O6-H14 175°; C4-C5-C7-F8 178°; O1-C2-C9-Cl10 113° | 4.16 |
| 4 | O1-C2-C3-C4 -4°; C3-C4-C5-O6 3°; C4-C5-O6-H14 72°; C4-C5-C7-F8 -66°; O1-C2-C9-Cl10 127° | 4.20 |
| 5 | O1-C2-C3-C4 1°; C3-C4-C5-O6 5°; C4-C5-O6-H14 72°; C4-C5-C7-F8 -66°; O1-C2-C9-Cl10 -128° | 4.64 |

**C[C@@H](N)[C@@]12O[C@@H]1C[C@@H](C(F)F)C[C@@]2(Cl)Br**

| conformer | shape | energy above the lowest (kJ/mol) |
| --- | --- | --- |
| 1 | C1-C2-N3-H20 -54°; C1-C2-C4-O5 -163°; C7-C8-C9-F10 -55° | 0.00 |
| 2 | C1-C2-N3-H20 -54°; C1-C2-C4-O5 -161°; C7-C8-C9-F10 -174° | 5.83 |
| 3 | C1-C2-N3-H20 56°; C1-C2-C4-O5 -131°; C7-C8-C9-F10 -57° | 7.04 |
| 4 | C1-C2-N3-H20 49°; C1-C2-C4-O5 83°; C7-C8-C9-F10 -58° | 9.61 |
| 5 | C1-C2-N3-H20 -178°; C1-C2-C4-O5 83°; C7-C8-C9-F10 -178° | 10.47 |

**C[C@@H](N)[C@@]12O[C@@H]1C[C@H](C(F)F)C[C@@]2(Cl)Br**

| conformer | shape | energy above the lowest (kJ/mol) |
| --- | --- | --- |
| 1 | C1-C2-N3-H20 73°; C1-C2-C4-O5 -90°; C7-C8-C9-F10 55° | 0.00 |
| 2 | C1-C2-N3-H20 178°; C1-C2-C4-O5 -133°; C7-C8-C9-F10 176° | 3.08 |
| 3 | C1-C2-N3-H20 -50°; C1-C2-C4-O5 -89°; C7-C8-C9-F10 175° | 10.32 |
| 4 | C1-C2-N3-H20 60°; C1-C2-C4-O5 94°; C7-C8-C9-F10 -67° | 14.28 |
| 5 | C1-C2-N3-H20 62°; C1-C2-C4-O5 55°; C7-C8-C9-F10 179° | 15.96 |

**C[C@@H](N)[C@@]12O[C@H]1C[C@H](C(F)F)C[C@@]2(Cl)Br**

| conformer | shape | energy above the lowest (kJ/mol) |
| --- | --- | --- |
| 1 | C1-C2-N3-H20 45°; C1-C2-C4-O5 68°; C7-C8-C9-F10 171° | 0.00 |
| 2 | C1-C2-N3-H20 45°; C1-C2-C4-O5 70°; C7-C8-C9-F10 173° | 2.98 |
| 3 | C1-C2-N3-H20 43°; C1-C2-C4-O5 69°; C7-C8-C9-F10 175° | 6.45 |
| 4 | C1-C2-N3-H20 -175°; C1-C2-C4-O5 -53°; C7-C8-C9-F10 55° | 7.08 |
| 5 | C1-C2-N3-H20 62°; C1-C2-C4-O5 70°; C7-C8-C9-F10 55° | 9.69 |

**CC#C[C@@H](F)CC(=O)OC**

| conformer | shape | energy above the lowest (kJ/mol) |
| --- | --- | --- |
| 1 | C3-C4-C6-C7 172°; C4-C6-C7-O8 -37°; C6-C7-O9-C10 178° | 0.00 |
| 2 | C3-C4-C6-C7 69°; C4-C6-C7-O8 31°; C6-C7-O9-C10 -178° | 1.56 |
| 3 | C3-C4-C6-C7 69°; C4-C6-C7-O8 34°; C6-C7-O9-C10 -178° | 1.56 |
| 4 | C3-C4-C6-C7 72°; C4-C6-C7-O8 29°; C6-C7-O9-C10 -177° | 1.62 |
| 5 | C3-C4-C6-C7 70°; C4-C6-C7-O8 29°; C6-C7-O9-C10 -178° | 1.63 |